Bond dissociation enthalpies, calculated (gas phase, 298.15 K, machine-learned potential, ±0.5 kcal/mol)

NC(=O)c1cnc(C(=O)O)nc1:

bond: radicals formed; bond dissociation enthalpy (kcal/mol)
C-N: [NH2] (amino radical) + O=[C]c1cnc(C(=O)O)nc1; 100.3
C-C: N[C]=O + O=C(O)c1nc[c]cn1; 101.2
C-C: NC(=O)c1cn[c]nc1 + O=[C]O; 98.6
C-O: NC(=O)c1cnc([C]=O)nc1 + [OH] (hydroxyl radical); 109.3
N-H: [NH]C(=O)c1cnc(C(=O)O)nc1 + [H] (hydrogen atom); 111.8
C-H: NC(=O)c1[c]nc(C(=O)O)nc1 + [H] (hydrogen atom); 106.6
O-H: NC(=O)c1cnc(C([O])=O)nc1 + [H] (hydrogen atom); 110.5

CS(=O)(=O)c1cccc(NCN)c1:

C-S: [CH3] (methyl radical) + NCNc1cccc([S](=O)=O)c1; 71.7
C-S: C[S](=O)=O + NCNc1c[c]ccc1; 83.7
C-N: CS(=O)(=O)c1c[c]ccc1 + [NH]CN; 101.8
C-N: CS(=O)(=O)c1cccc([NH])c1 + [CH2]N; 71.3
C-N: [CH2]Nc1cccc(S(C)(=O)=O)c1 + [NH2] (amino radical); 80.5
C-H: [CH2]S(=O)(=O)c1cccc(NCN)c1 + [H] (hydrogen atom); 104.3
C-H: CS(=O)(=O)c1[c]ccc(NCN)c1 + [H] (hydrogen atom); 115.6
C-H: CS(=O)(=O)c1c[c]cc(NCN)c1 + [H] (hydrogen atom); 112.8
C-H: CS(=O)(=O)c1cc[c]c(NCN)c1 + [H] (hydrogen atom); 112.5
N-H: CS(=O)(=O)c1cccc([N]CN)c1 + [H] (hydrogen atom); 92.2
C-H: CS(=O)(=O)c1cccc(N[CH]N)c1 + [H] (hydrogen atom); 90.7
N-H: CS(=O)(=O)c1cccc(NC[NH])c1 + [H] (hydrogen atom); 101.6
C-H: CS(=O)(=O)c1[c]c(NCN)ccc1 + [H] (hydrogen atom); 113.6

CN=CCCCl:

C-N: [CH3] (methyl radical) + [N]=CCCCl; 74.0
C-C: [CH]=NC + [CH2]CCl; 88.6
C-C: [CH2]C=NC + [CH2]Cl; 76.5
C-Cl: [CH2]CC=NC + [Cl] (chlorine atom); 84.4
C-H: [CH2]N=CCCCl + [H] (hydrogen atom); 88.1
C-H: CN=[C]CCCl + [H] (hydrogen atom); 95.6
C-H: CN=C[CH]CCl + [H] (hydrogen atom); 87.4
C-H: CN=CC[CH]Cl + [H] (hydrogen atom); 97.5